Conformers, computed (isolated molecules, atoms numbered as in the SMILES, hydrogens last, ±0.1 kcal/mol)

O=S(=O)(c1cncnc1)[C@H]1C[C@]2(O)O[C@@H](S)C[C@H]12

conformer: shape | relative energy (kcal/mol)
1: O1-S2-C4-C5 159°; O1-S2-C10-C11 -57°; C11-C12-O13-H25 180°; O14-C15-S16-H27 -58° | 0.00
2: O1-S2-C4-C5 -24°; O1-S2-C10-C11 59°; C11-C12-O13-H25 179°; O14-C15-S16-H27 -58° | 0.58
3: O1-S2-C4-C5 -23°; O1-S2-C10-C11 -177°; C11-C12-O13-H25 -164°; O14-C15-S16-H27 -70° | 1.82
4: O1-S2-C4-C5 -156°; O1-S2-C10-C11 -44°; C11-C12-O13-H25 -95°; O14-C15-S16-H27 72° | 2.73
5: O1-S2-C4-C5 161°; O1-S2-C10-C11 -54°; C11-C12-O13-H25 49°; O14-C15-S16-H27 -50°; hydrogen bond O13-H···O1 2.10 Å | 3.06

O=S(=O)(c1cncnc1)[C@H]1C[C@]2(O)O[C@@H](S)C[C@@H]12

1: O1-S2-C4-C5 155°; O1-S2-C10-C11 -53°; C11-C12-O13-H25 40°; O14-C15-S16-H27 64°; hydrogen bond O13-H···O1 1.80 Å | 0.00
2: O1-S2-C4-C5 -23°; O1-S2-C10-C11 -49°; C11-C12-O13-H25 36°; O14-C15-S16-H27 65°; hydrogen bond O13-H···O1 1.81 Å | 0.02
3: O1-S2-C4-C5 153°; O1-S2-C10-C11 -169°; C11-C12-O13-H25 38°; O14-C15-S16-H27 67°; hydrogen bond O13-H···O3 1.80 Å | 0.41
4: O1-S2-C4-C5 -32°; O1-S2-C10-C11 123°; C11-C12-O13-H25 179°; O14-C15-S16-H27 -58° | 0.78
5: O1-S2-C4-C5 166°; O1-S2-C10-C11 3°; C11-C12-O13-H25 -59°; O14-C15-S16-H27 71° | 1.01

C=CCC(=O)C(=O)C=C

1: C1-C2-C3-C4 -127°; C2-C3-C4-O5 -3°; C3-C4-C6-O7 1°; C4-C6-C8-C9 -178° | 0.00
2: C1-C2-C3-C4 108°; C2-C3-C4-O5 -112°; C3-C4-C6-O7 7°; C4-C6-C8-C9 180° | 0.01
3: C1-C2-C3-C4 -105°; C2-C3-C4-O5 -94°; C3-C4-C6-O7 12°; C4-C6-C8-C9 -180° | 0.11
4: C1-C2-C3-C4 25°; C2-C3-C4-O5 -104°; C3-C4-C6-O7 16°; C4-C6-C8-C9 178° | 1.02

N#Cc1ccc(CO[N+](=O)[O-])cc1

1: C5-C6-C7-O8 -55°; C6-C7-O8-N9 -73°; C7-O8-N9-O10 174° | 0.00
2: C5-C6-C7-O8 -89°; C6-C7-O8-N9 180°; C7-O8-N9-O10 0° | 0.72

CC(=O)Oc1coc(C(=O)O)n1

1: C1-C2-O4-C5 -180°; C2-O4-C5-C6 -1°; O7-C8-C9-O10 0°; C8-C9-O11-H17 0°; hydrogen bond O11-H···N12 2.17 Å | 0.00
2: C1-C2-O4-C5 -180°; C2-O4-C5-C6 -1°; O7-C8-C9-O10 -1°; C8-C9-O11-H17 180° | 0.87
3: C1-C2-O4-C5 180°; C2-O4-C5-C6 0°; O7-C8-C9-O10 179°; C8-C9-O11-H17 -180° | 1.46
4: C1-C2-O4-C5 174°; C2-O4-C5-C6 105°; O7-C8-C9-O10 1°; C8-C9-O11-H17 180° | 3.06
5: C1-C2-O4-C5 -180°; C2-O4-C5-C6 -1°; O7-C8-C9-O10 180°; C8-C9-O11-H17 0° | 3.91

COc1ccc([C@H]2C[N@]2S)cc1

1: C1-O2-C3-C4 -180°; C5-C6-C7-C8 -46°; C8-N9-S10-H21 -36° | 0.00
2: C1-O2-C3-C4 0°; C5-C6-C7-C8 -51°; C8-N9-S10-H21 -35° | 0.03
3: C1-O2-C3-C4 0°; C5-C6-C7-C8 -46°; C8-N9-S10-H21 -178° | 0.38
4: C1-O2-C3-C4 180°; C5-C6-C7-C8 -47°; C8-N9-S10-H21 112° | 0.52
5: C1-O2-C3-C4 180°; C5-C6-C7-C8 125°; C8-N9-S10-H21 110° | 0.56